Calculated geometry and vibrations of O=C1NC(=O)[C@H](c2ccccc2)[C@@H]1OC(F)(F)F, C11H8F3NO3 (isolated molecules, Å, at the energy minimum)

26
O=C1NC(=O)[C@H](c2ccccc2)[C@@H]1OC(F)(F)F C11H8F3NO3
C -1.499 -0.035 -2.748
C -0.322 2.450 1.505
F 0.039 3.541 0.867
F -0.402 2.723 2.810
C 0.828 -0.247 -1.243
H -2.407 0.048 -3.327
C 0.118 -2.088 1.136
H 1.743 -0.316 -0.669
H -0.203 0.337 -4.417
H -0.248 0.329 2.728
H -1.570 -0.778 1.127
C -1.571 -0.305 -1.385
C -0.262 0.128 -3.359
C -0.520 -0.729 0.850
H -2.535 -0.431 -0.910
F -1.556 2.107 1.113
C 1.573 -0.523 2.074
H 1.866 0.150 -3.071
O 2.590 -0.064 2.512
C 0.901 0.021 -2.603
H 1.982 -2.586 1.991
O 0.580 1.489 1.241
O -0.310 -3.172 0.851
C 0.269 0.217 1.773
C -0.412 -0.414 -0.624
N 1.327 -1.850 1.778

Harmonic vibrations (cm^-1): 17, 34, 39, 50, 82, 115, 142, 176, 223, 232, 270, 326, 407, 412, 435, 470, 500, 522, 551, 620, 624, 631, 638, 655, 672, 699, 704, 720, 758, 796, 825, 853, 897, 919, 941, 951, 986, 1008, 1019, 1037, 1056, 1107, 1160, 1176, 1194, 1198, 1208, 1221, 1239, 1265, 1272, 1318, 1327, 1346, 1352, 1373, 1380, 1416, 1492, 1536, 1636, 1654, 1819, 1862, 3066, 3115, 3173, 3181, 3192, 3202, 3212, 3618
Zero-point energy: 480 kJ/mol
Entropy at 298.15 K (vibrations below 60 cm^-1 counted as 60): 514.8 J/(mol K)
Rotational constants (GHz): 0.498, 0.411, 0.285